Computed isomers (isolated molecules, 298.15 K)

**C13H15NO2 (±1.1 kJ/mol)**

isomer: ΔH relative to the lowest isomer listed (kJ/mol)
- C=CCCC(=O)/N=C/c1ccc(OC)cc1: 0.0
- C=CCCC(=O)/N=C\c1ccc(OC)cc1: 12.3

**C9H11NO2S (±1 kJ/mol)**

- CS(=O)(=O)/C=N/Cc1ccccc1: 0.0
- CS(=O)(=O)/C=N\Cc1ccccc1: 14.4

**C7H12N2O3 (±0.9 kJ/mol)**

- CO[C@@H]1C(=O)NC(=O)[C@H]1N(C)C: 0.0
- CO[C@@H]1C(=O)NC(=O)[C@@H]1N(C)C: 10.6

**C8H6N2O2 (±2 kJ/mol)**

- CC(=O)Oc1ccnc(C#N)c1: 0.0
- C#Cc1c(C=C)ncn1C(=O)O: 136.3

**C6H9F3S2 (±2 kJ/mol)**

- C=C(C)CSSCC(F)(F)F: 0.0
- C=CCCSSCC(F)(F)F: 18.6
- FC(F)(F)CSSCC1CC1: 44.0

**C7H11BrO (±0.8 kJ/mol)**

- Br[C@@H](CC1CC1)[C@H]1CO1: 0.0
- Br[C@@H](CC1CC1)[C@@H]1CO1: 4.5

**C11H12FNO2 (±1 kJ/mol)**

- COc1ccc(/C=N/C(=O)CCF)cc1: 0.0
- COc1ccc(/C=N\C(=O)CCF)cc1: 10.7

**C7H14F3N3O5S3 (±1.3 kJ/mol)**

- CS(=O)(=O)[C@@H]1[C@@H](NNC(F)(F)F)[C@H](O)CS[C@H]1S(N)(=O)=O: 0.0
- CS(=O)(=O)[C@@H]1[C@H](NNC(F)(F)F)[C@H](O)CS[C@@H]1S(N)(=O)=O: 8.3
- CS(=O)(=O)[C@@H]1[C@@H](NNC(F)(F)F)[C@H](O)CS[C@@H]1S(N)(=O)=O: 15.2